Reaction enthalpies from bond strengths (calculated, gas phase, 298.15 K, bond dissociation enthalpies in kJ/mol, machine-learned potential, ±2 kJ/mol):

CC(=O)ONCC(C)C + methane (C) → CNCC(C)C + acetic acid (CC(=O)O); broken N-O in CC(=O)ONCC(C)C 237, C-H in methane (C) 438; formed N-C in CNCC(C)C 338, O-H in acetic acid (CC(=O)O) 457; ΔH 675 - 795 = -120 kJ/mol

CC(=O)ONCC(N)=O + hydrogen sulfide (S) → CC(=O)OS + NCC(N)=O; broken O-N in CC(=O)ONCC(N)=O 233, S-H in hydrogen sulfide (S) 380; formed O-S in CC(=O)OS 255, N-H in NCC(N)=O 417; ΔH 613 - 672 = -59 kJ/mol